## Conformers of O=C(O)N(O)B(O)O, calculated (isolated molecules, atoms numbered as in the SMILES, hydrogens last, machine-learned potential, ±0.4 kJ/mol)

conformer: shape, ΔE (kJ/mol)
1: O1-C2-O3-H9 179°; O1-C2-N4-O5 -176°; C2-N4-O5-H10 -129°; C2-N4-B6-O7 0°; N4-B6-O7-H11 0°; hydrogen bond O3-H···O5 1.93 Å; hydrogen bond O7-H···O1 1.89 Å, 0.0
2: O1-C2-O3-H9 -180°; O1-C2-N4-O5 0°; C2-N4-O5-H10 1°; C2-N4-B6-O7 -180°; N4-B6-O7-H11 0°; hydrogen bond O3-H···O8 1.84 Å; hydrogen bond O5-H···O1 1.90 Å, 0.1
3: O1-C2-O3-H9 0°; O1-C2-N4-O5 0°; C2-N4-O5-H10 0°; C2-N4-B6-O7 0°; N4-B6-O7-H11 0°; hydrogen bond O5-H···O1 1.96 Å, 10.1
4: O1-C2-O3-H9 180°; O1-C2-N4-O5 0°; C2-N4-O5-H10 0°; C2-N4-B6-O7 -1°; N4-B6-O7-H11 -180°; hydrogen bond O3-H···O7 1.80 Å; hydrogen bond O5-H···O1 1.89 Å, 29.1